# Geometry, calculated (isolated molecules, Å, at the energy minimum)

## C[Si](C)(C)c1ccc(NC(=O)Nc2cccc3ccccc23)cn1, C19H21N3OSi

45
C[Si](C)(C)c1ccc(NC(=O)Nc2cccc3ccccc23)cn1 C19H21N3OSi
H -2.054 -3.598 3.883
H -2.894 -5.295 -2.564
H 2.286 6.629 0.022
C -0.210 -3.835 -1.096
H 0.382 5.854 2.461
H 2.451 5.516 -1.332
H 0.262 -2.850 3.390
H 1.669 -3.944 -1.990
N 1.088 -3.359 -1.413
H 2.702 2.914 -1.197
H -0.369 4.253 2.423
H -0.633 5.500 -1.659
H -3.468 -4.507 2.082
C -1.005 -4.375 -2.079
C -0.746 5.518 -0.575
H -0.870 6.556 -0.264
H 3.172 5.121 0.230
C 1.850 2.319 -0.897
H -0.318 -1.528 -0.663
C -0.301 0.898 -0.118
C -0.361 -3.225 2.590
H 1.143 -2.967 1.101
H -3.768 -5.149 -0.261
C -2.775 -4.790 -0.497
C 0.510 4.824 2.123
C 1.474 -2.030 -1.489
H -1.176 0.342 0.208
C -2.289 -4.871 -1.776
H 1.375 4.404 2.638
C -0.672 -3.779 0.253
N -0.281 2.191 0.168
C -2.464 -4.160 1.871
C 0.132 -3.285 1.313
O 2.562 -1.720 -1.935
N 0.542 -1.143 -1.018
C 2.304 5.573 -0.252
H -0.638 -4.404 -3.096
H 2.639 0.484 -1.731
C -1.984 -4.241 0.540
H -1.658 4.976 -0.323
Si 0.719 4.734 0.272
C 1.831 0.962 -1.204
C 0.723 0.227 -0.798
C -1.676 -3.657 2.873
C 0.795 2.920 -0.213

Rotational constants (GHz): 0.428, 0.099, 0.090

## C=C[C@H](CO)O/C=C/OC(F)(F)F, C7H9F3O3

22
C=C[C@H](CO)O/C=C/OC(F)(F)F C7H9F3O3
H 1.165 -1.544 2.771
C 0.278 -0.367 1.226
H -0.480 -2.732 0.081
H -0.456 -0.335 -1.340
H -1.828 -0.580 1.809
H 2.081 1.065 2.299
O 2.236 0.153 2.558
H 0.929 -0.762 0.440
F -0.519 1.834 -4.545
C -0.427 0.739 -1.285
F 1.241 1.595 -3.328
C -0.012 1.184 -3.515
O 0.127 1.046 1.034
H 0.331 -0.091 3.346
C -1.257 -2.243 0.655
C 0.984 -0.492 2.564
C -0.176 1.481 -0.208
F 0.047 -0.116 -3.822
H -0.215 2.559 -0.266
O -0.798 1.420 -2.449
H -2.208 -2.748 0.734
C -1.044 -1.067 1.241

Rotational constants (GHz): 1.431, 0.348, 0.315